# Electron affinities of radicals (computed, isolated molecules, 298.15 K, ±0.7 kcal/mol)

| radical | anion | electron affinity (kcal/mol) |
| --- | --- | --- |
| [CH2]C(=O)Oc1cccc(NCc2ccccc2)c1 | [CH2-]C(=O)Oc1cccc(NCc2ccccc2)c1 | 53.2 |
| CC(=O)Oc1cccc([N]Cc2ccccc2)c1 | CC(=O)Oc1cccc([N-]Cc2ccccc2)c1 | 48.6 |